Reaction thermochemistry, computed (gas phase, 298.15 K, ±1.7 to 4 kJ/mol)

| reaction | heat of reaction (kJ/mol) |
| --- | --- |
| CC(Cl)CN + water, O ⇌ CC(O)CN + hydrogen chloride, Cl | 15 |
| CC(Cl)CN + chlorine, ClCl ⇌ CC(Cl)C(N)Cl + hydrogen chloride, Cl | -141 |
| CC(Cl)CN + methane, C ⇌ chloroethane, CCCl + ethylamine, CCN | 28 |
| CC(Cl)CN ⇌ C=CCN + hydrogen chloride, Cl | 79 |
| CC(=O)OCC(=O)N(C)CS(C)(=O)=O + chlorine, ClCl ⇌ CC(=O)OCC(=O)N(CCl)CS(C)(=O)=O + hydrogen chloride, Cl | -122 |
| CC(=O)OCC(=O)N(C)CS(C)(=O)=O + methane, C ⇌ ethane, CC + CN(CS(C)(=O)=O)C(=O)COC=O | 52 |
| CC(=O)OCC(=O)N(C)CS(C)(=O)=O + methane, C ⇌ ethyl acetate, CCOC(C)=O + CN(C=O)CS(C)(=O)=O | 21 |
| CC(=O)OCC(=O)N(C)CS(C)(=O)=O + water, O ⇌ acetic acid, CC(=O)O + CN(CS(C)(=O)=O)C(=O)CO | 8 |
| CCC1CCC(N(C)C)CC1 + methane, C ⇌ ethane, CC + CC1CCC(N(C)C)CC1 | 9 |
| CCC1CCC(N(C)C)CC1 + chlorine, ClCl ⇌ CCC1(Cl)CCC(N(C)C)CC1 + hydrogen chloride, Cl | -144 |
| CCC1CCC(N(C)C)CC1 + chlorine, ClCl ⇌ CCC1CCC(N(C)C)CC1Cl + hydrogen chloride, Cl | -135 |
| O=C(O)CNC(=O)c1cccc(F)c1 ⇌ CNC(=O)c1cccc(F)c1 + carbon dioxide, O=C=O | -23 |
| O=C(O)CNC(=O)c1cccc(F)c1 + methanol, CO ⇌ COC(=O)CNC(=O)c1cccc(F)c1 + water, O | -22 |
| O=C(O)CNC(=O)c1cccc(F)c1 + water, O ⇌ glycine, NCC(=O)O + O=C(O)c1cccc(F)c1 | 22 |
| O=C(O)CNC(=O)c1cccc(F)c1 + methane, C ⇌ CCNC(=O)c1cccc(F)c1 + formic acid, O=CO | 37 |
| C=CC(C#CC)OC=Cc1ccc(C)cc1 + hydrogen chloride, Cl ⇌ CC#CC(CCCl)OC=Cc1ccc(C)cc1 | -71 |
| C=CC(C#CC)OC=Cc1ccc(C)cc1 + methane, C ⇌ ethylene, C=C + CC#CC(C)OC=Cc1ccc(C)cc1 | 12 |
| C=CC(C#CC)OC=Cc1ccc(C)cc1 + water, O ⇌ C=CC(C#CC)OC(O)Cc1ccc(C)cc1 | -64 |
| C=CC(C#CC)OC=Cc1ccc(C)cc1 + hydrogen, [H][H] ⇌ C=CC(C=CC)OC=Cc1ccc(C)cc1 | -169 |
| CCNC(=O)OCC=O + methane, C ⇌ formaldehyde, C=O + CCNC(=O)OCC | 33 |
| CCNC(=O)OCC=O + hydrogen cyanide, C#N ⇌ CCNC(=O)OCC(O)C#N | -70 |
| CCNC(=O)OCC=O + water, O ⇌ CCNC(=O)O + O=CCO | 2 |
| CCNC(=O)OCC=O + methane, C ⇌ acetaldehyde, CC=O + CCNC(=O)OC | 10 |
| c1nncc2c1CCCCC2 + nitric acid, O[N+](=O)[O-] ⇌ O=[N+]([O-])c1nncc2c1CCCCC2 + water, O | -105 |
| c1nncc2c1CCCCC2 + chlorine, ClCl ⇌ Clc1nncc2c1CCCCC2 + hydrogen chloride, Cl | -121 |
| c1nncc2c1CCCCC2 + chlorine, ClCl ⇌ ClC1CCc2cnncc2CC1 + hydrogen chloride, Cl | -130 |
| c1nncc2c1CCCCC2 + chlorine, ClCl ⇌ ClC1CCCc2cnncc2C1 + hydrogen chloride, Cl | -129 |
| CN(C)CN=CCCl + chlorine, ClCl ⇌ CN(C)CN=CC(Cl)Cl + hydrogen chloride, Cl | -110 |
| CN(C)CN=CCCl + hydrogen, [H][H] ⇌ CN(C)CNCCCl | -98 |
| CN(C)CN=CCCl + methane, C ⇌ CC=NCN(C)C + chloromethane, CCl | 9 |
| CN(C)CN=CCCl + methane, C ⇌ C=NCN(C)C + chloroethane, CCCl | 26 |
| COC(=O)C(=O)c1nnc(Cl)s1 + water, O ⇌ methanol, CO + O=C(O)C(=O)c1nnc(Cl)s1 | 19 |
| COC(=O)C(=O)c1nnc(Cl)s1 + chlorine, ClCl ⇌ O=C(OCCl)C(=O)c1nnc(Cl)s1 + hydrogen chloride, Cl | -112 |
| COC(=O)C(=O)c1nnc(Cl)s1 + hydroxylamine, NO ⇌ COC(=O)C(=NO)c1nnc(Cl)s1 + water, O | -62 |
| COC(=O)C(=O)c1nnc(Cl)s1 + water, O ⇌ COC(=O)C(O)(O)c1nnc(Cl)s1 | -47 |
| O=CC=COCCO + hydrogen, [H][H] ⇌ OCC=COCCO | -51 |
| O=CC=COCCO + water, O ⇌ OCCOC=CC(O)O | -2 |
| O=CC=COCCO + water, O ⇌ O=CCC(O)OCCO | -47 |
| O=CC=COCCO ⇌ O=CC=COCC=O + hydrogen, [H][H] | 91 |
| FC1CC1C=Cc1ccco1 + hydrogen, [H][H] ⇌ CC(C=Cc1ccco1)CF | -159 |
| FC1CC1C=Cc1ccco1 + hydrogen, [H][H] ⇌ FC1CC1CCc1ccco1 | -105 |
| FC1CC1C=Cc1ccco1 + chlorine, ClCl ⇌ FC1(Cl)CC1C=Cc1ccco1 + hydrogen chloride, Cl | -118 |
| FC1CC1C=Cc1ccco1 + hydrogen chloride, Cl ⇌ FC1CC1CC(Cl)c1ccco1 | -41 |
| COC(=O)N1CCN(F)CC1 + water, O ⇌ methanol, CO + O=C(O)N1CCN(F)CC1 | 17 |
| COC(=O)N1CCN(F)CC1 + chlorine, ClCl ⇌ COC(=O)N1CCN(F)C(Cl)C1 + hydrogen chloride, Cl | -129 |
| COC(=O)N1CCN(F)CC1 + chlorine, ClCl ⇌ O=C(OCCl)N1CCN(F)CC1 + hydrogen chloride, Cl | -114 |